# Bond strengths, calculated (gas phase, 298.15 K, from a machine-learned potential, ±1.9 kJ/mol)

## CC(C)(C)C(F)(F)F

| bond | radicals formed | bond dissociation enthalpy (kJ/mol) |
| --- | --- | --- |
| C-F | CC(C)(C)[C](F)F + [F] | 535 |
| C-H | [CH2]C(C)(C)C(F)(F)F + [H] | 432 |
| C-C | C[C](C)C + F[C](F)F | 415 |
| C-C | [CH3] + C[C](C)C(F)(F)F | 374 |

## CC(C)(C)C(N)=O

| bond | radicals formed | bond dissociation enthalpy (kJ/mol) |
| --- | --- | --- |
| N-H | CC(C)(C)C([NH])=O + [H] | 462 |
| C-H | [CH2]C(C)(C)C(N)=O + [H] | 420 |
| C-N | CC(C)(C)[C]=O + [NH2] | 404 |
| C-C | C[C](C)C + N[C]=O | 347 |
| C-C | [CH3] + C[C](C)C(N)=O | 336 |

## CC(C)(C)CC(C)(C)Br

| bond | radicals formed | bond dissociation enthalpy (kJ/mol) |
| --- | --- | --- |
| C-H | [CH2]C(C)(C)CC(C)(C)Br + [H] | 422 |
| C-H | [CH2]C(C)(Br)CC(C)(C)C + [H] | 418 |
| C-H | CC(C)(C)[CH]C(C)(C)Br + [H] | 396 |
| C-C | C[C](Br)CC(C)(C)C + [CH3] | 347 |
| C-C | [CH2]C(C)(C)C + C[C](C)Br | 345 |
| C-C | [CH3] + C[C](C)CC(C)(C)Br | 342 |
| C-C | C[C](C)C + [CH2]C(C)(C)Br | 330 |
| C-Br | C[C](C)CC(C)(C)C + [Br] | 275 |